**Conformers, calculated (gas phase, atoms numbered as in the SMILES, hydrogens last, ±0.4 kJ/mol)**

CC(C)C[C@H](O)C(F)(F)F:

conformer	shape	relative energy (kJ/mol)
1	C1-C2-C4-C5 -60°; C2-C4-C5-O6 -60°; C4-C5-O6-H21 178°; C4-C5-C7-F8 -66°	0.00
2	C1-C2-C4-C5 -180°; C2-C4-C5-O6 -178°; C4-C5-O6-H21 179°; C4-C5-C7-F8 -73°	4.95
3	C1-C2-C4-C5 -172°; C2-C4-C5-O6 -81°; C4-C5-O6-H21 178°; C4-C5-C7-F8 174°	4.95
4	C1-C2-C4-C5 -174°; C2-C4-C5-O6 -77°; C4-C5-O6-H21 -52°; C4-C5-C7-F8 -178°	7.61
5	C1-C2-C4-C5 -59°; C2-C4-C5-O6 -70°; C4-C5-O6-H21 -50°; C4-C5-C7-F8 -178°	10.05

CC(C)C[C@H](O)CO:

conformer	shape	relative energy (kJ/mol)
1	C1-C2-C4-C5 176°; C2-C4-C5-O6 -58°; C4-C5-O6-H19 -169°; C4-C5-C7-O8 178°; C5-C7-O8-H22 -169°; hydrogen bond O6-H···O8 2.23 Å	0.00
2	C1-C2-C4-C5 177°; C2-C4-C5-O6 -60°; C4-C5-O6-H19 71°; C4-C5-C7-O8 -179°; C5-C7-O8-H22 -50°	1.43
3	C1-C2-C4-C5 -180°; C2-C4-C5-O6 178°; C4-C5-O6-H19 67°; C4-C5-C7-O8 178°; C5-C7-O8-H22 -48°; hydrogen bond O8-H···O6 2.23 Å	3.82
4	C1-C2-C4-C5 -179°; C2-C4-C5-O6 177°; C4-C5-O6-H19 43°; C4-C5-C7-O8 57°; C5-C7-O8-H22 54°	3.95
5	C1-C2-C4-C5 66°; C2-C4-C5-O6 -75°; C4-C5-O6-H19 -45°; C4-C5-C7-O8 177°; C5-C7-O8-H22 -41°; hydrogen bond O8-H···O6 2.21 Å	6.99

CC(C)C[C@H](O)F:

conformer	shape	relative energy (kJ/mol)
1	C1-C2-C4-C5 -61°; C2-C4-C5-O6 -61°; C4-C5-O6-H18 176°	0.00
2	C1-C2-C4-C5 62°; C2-C4-C5-O6 175°; C4-C5-O6-H18 173°	0.11
3	C1-C2-C4-C5 -174°; C2-C4-C5-O6 46°; C4-C5-O6-H18 173°	3.97
4	C1-C2-C4-C5 68°; C2-C4-C5-O6 -78°; C4-C5-O6-H18 176°	4.18
5	C1-C2-C4-C5 76°; C2-C4-C5-O6 -67°; C4-C5-O6-H18 177°	6.98

CC(C)C[C@H](O)OC(F)(F)F:

conformer	shape	relative energy (kJ/mol)
1	C1-C2-C4-C5 -177°; C2-C4-C5-O6 179°; C4-C5-O6-H22 173°; C4-C5-O7-C8 -152°; C5-O7-C8-F9 67°	0.00
2	C1-C2-C4-C5 -61°; C2-C4-C5-O6 -60°; C4-C5-O6-H22 175°; C4-C5-O7-C8 -152°; C5-O7-C8-F9 -52°	0.60
3	C1-C2-C4-C5 -179°; C2-C4-C5-O6 -178°; C4-C5-O6-H22 -49°; C4-C5-O7-C8 -151°; C5-O7-C8-F9 -178°	3.41
4	C1-C2-C4-C5 -68°; C2-C4-C5-O6 -164°; C4-C5-O6-H22 177°; C4-C5-O7-C8 -153°; C5-O7-C8-F9 67°	6.16

CC(C)C[C@H](O)c1ccc(C#N)cc1:

conformer	shape	relative energy (kJ/mol)
1	C1-C2-C4-C5 -61°; C2-C4-C5-O6 -59°; C4-C5-O6-H25 179°; C4-C5-C7-C8 -94°	0.00
2	C1-C2-C4-C5 63°; C2-C4-C5-O6 180°; C4-C5-O6-H25 180°; C4-C5-C7-C8 -108°	1.03
3	C1-C2-C4-C5 -59°; C2-C4-C5-O6 -59°; C4-C5-O6-H25 54°; C4-C5-C7-C8 -80°	3.36
4	C1-C2-C4-C5 -90°; C2-C4-C5-O6 -176°; C4-C5-O6-H25 179°; C4-C5-C7-C8 -104°	6.64
5	C1-C2-C4-C5 -70°; C2-C4-C5-O6 70°; C4-C5-O6-H25 171°; C4-C5-C7-C8 -81°	6.93

CC(C)C[C@H](O)c1ccc(Cl)cc1:

conformer	shape	relative energy (kJ/mol)
1	C1-C2-C4-C5 -62°; C2-C4-C5-O6 -58°; C4-C5-O6-H24 -176°; C4-C5-C7-C8 -101°	0.00
2	C1-C2-C4-C5 -175°; C2-C4-C5-O6 180°; C4-C5-O6-H24 -178°; C4-C5-C7-C8 -111°	0.54
3	C1-C2-C4-C5 -61°; C2-C4-C5-O6 -60°; C4-C5-O6-H24 53°; C4-C5-C7-C8 -89°	4.77
4	C1-C2-C4-C5 -174°; C2-C4-C5-O6 180°; C4-C5-O6-H24 48°; C4-C5-C7-C8 -107°	5.14
5	C1-C2-C4-C5 -89°; C2-C4-C5-O6 -175°; C4-C5-O6-H24 -177°; C4-C5-C7-C8 -107°	5.88